Effects of one substituent, calculated (gas phase, 298.15 K, machine-learned potential, ±2 kJ/mol):

**Bond dissociation enthalpy**

| substituent | molecule | product | bond dissociation enthalpy (kJ/mol) |
| --- | --- | --- | --- |
| aminomethyl | NCCNC(=O)OCBr | NCCN[C]=O + [O]CBr | 393.7 |
| H | CNC(=O)OCBr | CN[C]=O + [O]CBr | 394.1 |
| vinyl | C=CCNC(=O)OCBr | C=CCN[C]=O + [O]CBr | 395.7 |
| methyl | CCNC(=O)OCBr | CCN[C]=O + [O]CBr | 397.3 |
| acetyl | CC(=O)CNC(=O)OCBr | CC(=O)CN[C]=O + [O]CBr | 397.4 |
| ethyl | CCCNC(=O)OCBr | CCCN[C]=O + [O]CBr | 398.0 |
| trifluoromethyl | O=C(NCC(F)(F)F)OCBr | O=[C]NCC(F)(F)F + [O]CBr | 398.3 |
| formyl | O=CCNC(=O)OCBr | O=[C]NCC=O + [O]CBr | 399.8 |
| methoxycarbonyl | COC(=O)CNC(=O)OCBr | COC(=O)CN[C]=O + [O]CBr | 401.6 |
| dimethylamino | CN(C)CNC(=O)OCBr | CN(C)CN[C]=O + [O]CBr | 401.9 |
| carboxy | O=C(O)CNC(=O)OCBr | O=[C]NCC(=O)O + [O]CBr | 402.1 |
| ethynyl | C#CCNC(=O)OCBr | C#CCN[C]=O + [O]CBr | 402.8 |
| hydroxymethyl | O=C(NCCO)OCBr | O=[C]NCCO + [O]CBr | 403.8 |
| phenyl | O=C(NCc1ccccc1)OCBr | O=[C]NCc1ccccc1 + [O]CBr | 404.1 |
| tert-butyl | CC(C)(C)CNC(=O)OCBr | CC(C)(C)CN[C]=O + [O]CBr | 404.5 |
| isopropyl | CC(C)CNC(=O)OCBr | CC(C)CN[C]=O + [O]CBr | 404.5 |
| cyclopropyl | O=C(NCC1CC1)OCBr | O=[C]NCC1CC1 + [O]CBr | 404.7 |
| benzyl | O=C(NCCc1ccccc1)OCBr | O=[C]NCCc1ccccc1 + [O]CBr | 404.8 |
| carbamoyl | NC(=O)CNC(=O)OCBr | NC(=O)CN[C]=O + [O]CBr | 405.1 |
| amino | NCNC(=O)OCBr | NCN[C]=O + [O]CBr | 405.2 |
| methoxy | COCNC(=O)OCBr | COCN[C]=O + [O]CBr | 405.6 |
| methylthio | CSCNC(=O)OCBr | CSCN[C]=O + [O]CBr | 405.8 |
| cyano | N#CCNC(=O)OCBr | N#CCN[C]=O + [O]CBr | 406.2 |
| mercapto | O=C(NCS)OCBr | O=[C]NCS + [O]CBr | 407.3 |
| fluoro | O=C(NCF)OCBr | O=[C]NCF + [O]CBr | 407.3 |
| hydroxy | O=C(NCO)OCBr | O=[C]NCO + [O]CBr | 407.7 |
| acetamido | CC(=O)NCNC(=O)OCBr | CC(=O)NCN[C]=O + [O]CBr | 407.8 |
| chloro | O=C(NCCl)OCBr | O=[C]NCCl + [O]CBr | 408.4 |
| bromo | O=C(NCBr)OCBr | O=[C]NCBr + [O]CBr | 408.9 |
| methylsulfonyl | CS(=O)(=O)CNC(=O)OCBr | CS(=O)(=O)CN[C]=O + [O]CBr | 409.8 |
| nitro | O=C(NC[N+](=O)[O-])OCBr | O=[C]NC[N+](=O)[O-] + [O]CBr | 412.2 |

**Proton affinity**

| substituent | molecule | product | proton affinity (kJ/mol) |
| --- | --- | --- | --- |
| H | CC(C)CC=S | CC(C)CC=[SH+] | 828.3 |
| hydroxy | CC(C)CC(O)=S | CC(C)CC(O)=[SH+] | 838.5 |
| oxiranyl | CC(C)CC(=S)C1CO1 | CC(C)CC(=[SH+])C1CO1 | 861.8 |
| benzyl | CC(C)CC(=S)Cc1ccccc1 | CC(C)CC(=[SH+])Cc1ccccc1 | 884.1 |
| amino | CC(C)CC(N)=S | CC(C)CC(N)=[SH+] | 897.8 |
| 4-aminophenyl | CC(C)CC(=S)c1ccc(N)cc1 | CC(C)CC(=[SH+])c1ccc(N)cc1 | 948.2 |

| substituent | molecule | product | proton affinity (kJ/mol) |
| --- | --- | --- | --- |
| bromo | O=C(OCBr)OCOc1ccccc1 | [OH+]=C(OCBr)OCOc1ccccc1 | 823.2 |
| H | COC(=O)OCOc1ccccc1 | COC(=[OH+])OCOc1ccccc1 | 839.1 |
| methylthio | CSCOC(=O)OCOc1ccccc1 | CSCOC(=[OH+])OCOc1ccccc1 | 855.5 |
| isopropyl | CC(C)COC(=O)OCOc1ccccc1 | CC(C)COC(=[OH+])OCOc1ccccc1 | 857.1 |
| tert-butyl | CC(C)(C)COC(=O)OCOc1ccccc1 | CC(C)(C)COC(=[OH+])OCOc1ccccc1 | 858.6 |
| amino | NCOC(=O)OCOc1ccccc1 | NCOC(=[OH+])OCOc1ccccc1 | 865.1 |
| carboxymethyl | O=C(O)CCOC(=O)OCOc1ccccc1 | O=C(O)CCOC(=[OH+])OCOc1ccccc1 | 869.7 |
| hydroxymethyl | O=C(OCCO)OCOc1ccccc1 | OCCOC(=[OH+])OCOc1ccccc1 | 876.5 |